# Geometry, computed (gas phase, Å, at the energy minimum)

31
C13H16OS
C -0.9920 -0.5653 1.5257
H 1.9552 0.9690 -0.2791
H -1.1786 -1.6300 1.4230
H -1.8354 -1.2572 -3.6617
C -0.9651 -1.8959 -3.7061
C -1.8610 -0.2071 -0.7921
C 1.4312 2.7223 -1.2828
H -0.9711 -2.7208 -4.4031
H 0.7649 -0.7545 5.8772
S 0.0927 1.4559 3.1183
H 1.0635 3.1900 -2.1866
C -0.3969 -0.1656 2.7891
H 0.9600 -2.3080 -2.9866
C 0.4784 -0.2897 4.9470
H -1.1189 1.3208 0.5951
O -1.0202 0.1972 -1.8649
H 2.1997 -0.1363 -2.5533
C 0.1891 -0.5340 -1.9425
H -2.8242 0.2609 -0.9935
C 1.5981 1.4037 -1.2082
H -0.3473 -2.0350 3.8596
H 1.0769 1.7933 5.3223
C -0.1213 -0.9790 3.8600
H 1.0027 0.9750 -3.2205
C 0.0889 -1.6639 -2.9276
H 0.4280 -0.9525 -0.9563
H -1.9992 -1.2937 -0.7933
C 1.3035 0.4432 -2.3165
H 1.6546 3.3639 -0.4426
C 0.6523 1.0383 4.6830
C -1.3086 0.2550 0.5169

Structure: C=CC[C@H](C=C)OC/C=C/c1cccs1

31
C13H16OS
H -2.8323 3.6967 -3.0340
H -0.3109 -2.7447 -2.3275
H -1.3676 3.4383 -0.8669
C -0.9343 -0.8294 -2.8472
H 1.8534 3.3294 0.9639
H -0.9275 -1.1027 -3.8961
H 2.0395 0.0742 2.7166
C -0.9649 1.3601 -1.5015
H -0.8259 -2.5505 0.0201
C -0.6046 -1.7733 -1.9525
C 1.8628 2.4072 1.5272
C -0.1548 -2.5691 3.0196
C 0.7009 -0.8999 1.3660
C -1.3114 0.5473 -2.5555
C 0.7294 -2.2114 2.0907
H 2.0345 1.1826 -0.1597
H 2.8210 -0.6876 1.3295
H -1.4114 -0.8903 -0.1810
H -0.0862 -3.5181 3.5315
H 1.5395 -2.8790 1.8154
C -2.2925 2.8207 -2.7174
C 1.9644 1.2254 0.9201
H 1.7915 2.4818 2.6048
H -0.9705 -1.9128 3.2949
S -2.3225 1.3994 -3.6654
C -1.5300 2.6580 -1.5943
H -0.2910 1.0456 -0.7200
C -0.6235 -1.5951 -0.4703
C 1.9627 -0.0866 1.6404
H -0.1768 -0.3245 1.6913
O 0.6390 -1.0917 -0.0426

Structure: C=CC[C@H](C=C)OC/C=C\c1cccs1